Conformers (calculated, isolated molecules, atoms numbered as in the SMILES, hydrogens last, from a machine-learned potential, ±0.4 kJ/mol):

**CC(=O)[C@@H]1[C@@H](/C=C\c2cc(N)cc3ncncc23)CCO[C@@H]1O**

conformer: shape | energy above the lowest (kJ/mol)
- 1: C1-C2-C4-C5 -106°; C4-C5-C6-C7 -127°; C6-C7-C8-C9 54°; C9-C10-N11-H32 22°; O21-C22-O23-H42 -160°; C2 on C4 equatorial; C6 on C5 equatorial; O23 on C22 axial; hydrogen bond O23-H···O3 1.93 Å | 0.0
- 2: C1-C2-C4-C5 -175°; C4-C5-C6-C7 35°; C6-C7-C8-C9 79°; C9-C10-N11-H32 162°; O21-C22-O23-H42 58°; C2 on C4 equatorial; C6 on C5 equatorial; O23 on C22 axial | 10.9
- 3: C1-C2-C4-C5 -111°; C4-C5-C6-C7 105°; C6-C7-C8-C9 100°; C9-C10-N11-H32 162°; O21-C22-O23-H42 -158°; C2 on C4 equatorial; C6 on C5 equatorial; O23 on C22 axial; hydrogen bond O23-H···O3 1.91 Å | 18.8
- 4: C1-C2-C4-C5 178°; C4-C5-C6-C7 -139°; C6-C7-C8-C9 54°; C9-C10-N11-H32 159°; O21-C22-O23-H42 52° | 24.7
- 5: C1-C2-C4-C5 28°; C4-C5-C6-C7 -127°; C6-C7-C8-C9 -51°; C9-C10-N11-H32 -26°; O21-C22-O23-H42 58° | 25.5

**CC(=O)[C@@H]1[C@H](/C=C/c2cc(N)cc3ncncc23)CCO[C@H]1O**

- 1: C1-C2-C4-C5 -157°; C4-C5-C6-C7 111°; C6-C7-C8-C9 -36°; C9-C10-N11-H32 27°; O21-C22-O23-H42 -57°; C2 on C4 axial; C6 on C5 equatorial; O23 on C22 axial | 0.0
- 2: C1-C2-C4-C5 -160°; C4-C5-C6-C7 103°; C6-C7-C8-C9 33°; C9-C10-N11-H32 -28°; O21-C22-O23-H42 -56°; C2 on C4 axial; C6 on C5 equatorial; O23 on C22 axial | 0.1
- 3: C1-C2-C4-C5 110°; C4-C5-C6-C7 97°; C6-C7-C8-C9 -44°; C9-C10-N11-H32 -26°; O21-C22-O23-H42 -49°; C2 on C4 equatorial; C6 on C5 axial; O23 on C22 equatorial | 3.5
- 4: C1-C2-C4-C5 103°; C4-C5-C6-C7 109°; C6-C7-C8-C9 38°; C9-C10-N11-H32 160°; O21-C22-O23-H42 -59°; C2 on C4 axial; C6 on C5 equatorial; O23 on C22 axial | 3.7
- 5: C1-C2-C4-C5 160°; C4-C5-C6-C7 102°; C6-C7-C8-C9 -41°; C9-C10-N11-H32 28°; O21-C22-O23-H42 -58° | 11.3

**Cc1cc(CO)cc(NCN2CC[C@@H]3CCCCN[C@H]3C2)c1**

- 1: C3-C4-C5-O6 52°; C4-C5-O6-H29 50°; C7-C8-N9-C10 -171°; C8-N9-C10-N11 62°; N9-C10-N11-C12 63°; C10 on N11 equatorial; C15 on C14 equatorial; N19 on C20 equatorial | 0.0
- 2: C3-C4-C5-O6 143°; C4-C5-O6-H29 -55°; C7-C8-N9-C10 -148°; C8-N9-C10-N11 87°; N9-C10-N11-C12 166°; C10 on N11 equatorial; C15 on C14 equatorial; N19 on C20 equatorial | 1.6
- 3: C3-C4-C5-O6 146°; C4-C5-O6-H29 -55°; C7-C8-N9-C10 -163°; C8-N9-C10-N11 176°; N9-C10-N11-C12 72°; C10 on N11 equatorial; C15 on C14 equatorial; N19 on C20 equatorial | 2.0
- 4: C3-C4-C5-O6 -52°; C4-C5-O6-H29 -51°; C7-C8-N9-C10 -163°; C8-N9-C10-N11 175°; N9-C10-N11-C12 73°; C10 on N11 equatorial; C15 on C14 equatorial; N19 on C20 equatorial | 3.4
- 5: C3-C4-C5-O6 49°; C4-C5-O6-H29 52°; C7-C8-N9-C10 -18°; C8-N9-C10-N11 -176°; N9-C10-N11-C12 166°; C10 on N11 equatorial; C15 on C14 equatorial; N19 on C20 equatorial | 3.6

**CC(=O)NC(=O)/C=C/[C@@H](O)S(C)(=O)=O**

- 1: C1-C2-N4-C5 0°; C2-N4-C5-O6 -1°; N4-C5-C7-C8 -176°; C7-C8-C9-O10 1°; C8-C9-O10-H22 172°; hydrogen bond O10-H···O13 2.30 Å | 0.0
- 2: C1-C2-N4-C5 -4°; C2-N4-C5-O6 -3°; N4-C5-C7-C8 -32°; C7-C8-C9-O10 -5°; C8-C9-O10-H22 174° | 7.5
- 3: C1-C2-N4-C5 179°; C2-N4-C5-O6 174°; N4-C5-C7-C8 170°; C7-C8-C9-O10 153°; C8-C9-O10-H22 170°; hydrogen bond O10-H···O13 2.28 Å | 9.2
- 4: C1-C2-N4-C5 168°; C2-N4-C5-O6 -145°; N4-C5-C7-C8 30°; C7-C8-C9-O10 1°; C8-C9-O10-H22 173° | 10.9
- 5: C1-C2-N4-C5 4°; C2-N4-C5-O6 4°; N4-C5-C7-C8 24°; C7-C8-C9-O10 126°; C8-C9-O10-H22 68° | 18.1